**Computed bonds broken and formed (isolated molecules, 298.15 K, bond dissociation enthalpies in kJ/mol, ±1.9 kJ/mol)**

aminomethylcyclobutane (NCC1CCC1) + water (O) → NCO + cyclobutane (C1CCC1); broken C-C in aminomethylcyclobutane (NCC1CCC1) 347.5, O-H in water (O) 496.4; formed C-O in NCO 386.6, C-H in cyclobutane (C1CCC1) 417.6; ΔH 843.9 - 804.2 = 39.7 kJ/mol

NCC1CCC1[SiH3] + chlorine (ClCl) → NCC1CC(Cl)C1[SiH3] + hydrogen chloride (Cl); broken C-H in NCC1CCC1[SiH3] 411.6, Cl-Cl in chlorine (ClCl) 242.0; formed C-Cl in NCC1CC(Cl)C1[SiH3] 356.8, H-Cl in hydrogen chloride (Cl) 431.1; ΔH 653.6 - 787.9 = -134.3 kJ/mol